Torsional profiles, calculated (gas phase, the rest relaxed at each angle, atoms numbered as in the SMILES, hydrogens last, machine-learned potential, ±0.4 kJ/mol)

**O=C(O)c1cnc[nH]1**

O1-C2-C4-C5 angle (degrees): energy (kJ/mol)
0: 6
30: 12
60: 30
90: 46
120: 25
150: 6
180: 0
210: 6
240: 25
270: 46
300: 30
330: 12

**CC#C[C@@H]1CC[C@@H](c2ccc(C#N)cc2)C1=O**

C6-C7-C8-C9 angle (degrees): energy (kJ/mol)
0: 1
30: 1
60: 4
90: 4
120: 4
150: 5
180: 1
210: 2
240: 4
270: 4
300: 4
330: 5